# Heats of reaction, calculated (gas phase, 298.15 K, ±0.6 kcal/mol)

reaction: type; ΔH (kcal/mol)
CN1CCC(C#N)C1 + methane, C = hydrogen cyanide, C#N + CC1CCN(C)C1: exchange of groups with methane; 9.5
C1CCc2nsnc2C1 + chlorine, ClCl = ClC1CCCc2nsnc21 + hydrogen chloride, Cl: chlorination of a saturated carbon; -28.7
NC(=O)CSCCl + hydrogen peroxide, OO = NC(=O)CS(=O)CCl + water, O: oxidation of the sulfur atom with hydrogen peroxide; -52.1
COC(=O)CC(C)CN + chlorine, ClCl = COC(=O)CC(CN)CCl + hydrogen chloride, Cl: chlorination of a saturated carbon; -28.5
C=CCC(C)N + chlorine, ClCl = C=CC(Cl)C(C)N + hydrogen chloride, Cl: chlorination of a saturated carbon; -30.7
COC(C)=NCCCO + chlorine, ClCl = COC(CCl)=NCCCO + hydrogen chloride, Cl: chlorination of a saturated carbon; -22.3